## Computed bond lengths and angles (gas phase, atoms numbered as in the SMILES, hydrogens last)

### F[C@H]1C[C@@H]1/C=C\c1ccco1

{"bond": "F1-C2", "length_angstrom": 1.367}
{"bond": "C2-C3", "length_angstrom": 1.479}
{"bond": "C3-C4", "length_angstrom": 1.530}
{"bond": "C4-C5", "length_angstrom": 1.470}
{"bond": "C5=C6", "length_angstrom": 1.343}
{"bond": "C6-C7", "length_angstrom": 1.444}
{"bond": "C7:C8", "length_angstrom": 1.365}
{"bond": "C8:C9", "length_angstrom": 1.428}
{"bond": "C9:C10", "length_angstrom": 1.355}
{"bond": "C10:O11", "length_angstrom": 1.360}
{"bond": "C4-C2", "length_angstrom": 1.495}
{"bond": "O11:C7", "length_angstrom": 1.366}

{"angle": "F1-C2-C3", "value_degrees": 117.4}
{"angle": "F1-C2-C4", "value_degrees": 117.1}
{"angle": "C3-C2-C4", "value_degrees": 61.9}
{"angle": "C2-C3-C4", "value_degrees": 59.6}
{"angle": "C3-C4-C5", "value_degrees": 118.7}
{"angle": "C3-C4-C2", "value_degrees": 58.5}
{"angle": "C5-C4-C2", "value_degrees": 118.6}
{"angle": "C4-C5-C6", "value_degrees": 128.2}
{"angle": "C5-C6-C7", "value_degrees": 129.4}
{"angle": "C6-C7-C8", "value_degrees": 129.9}
{"angle": "C6-C7-O11", "value_degrees": 120.5}
{"angle": "C8-C7-O11", "value_degrees": 109.6}
{"angle": "C7-C8-C9", "value_degrees": 106.7}
{"angle": "C8-C9-C10", "value_degrees": 105.9}

### CCC(C)(C)c1ccc(NO)cn1

{"bond": "C1-C2", "length_angstrom": 1.523}
{"bond": "C2-C3", "length_angstrom": 1.539}
{"bond": "C3-C4", "length_angstrom": 1.532}
{"bond": "C3-C5", "length_angstrom": 1.526}
{"bond": "C3-C6", "length_angstrom": 1.521}
{"bond": "C6:C7", "length_angstrom": 1.392}
{"bond": "C7:C8", "length_angstrom": 1.391}
{"bond": "C8:C9", "length_angstrom": 1.385}
{"bond": "C9-N10", "length_angstrom": 1.413}
{"bond": "N10-O11", "length_angstrom": 1.424}
{"bond": "C9:C12", "length_angstrom": 1.396}
{"bond": "C12:N13", "length_angstrom": 1.326}
{"bond": "N13:C6", "length_angstrom": 1.343}

{"angle": "C1-C2-C3", "value_degrees": 114.9}
{"angle": "C2-C3-C4", "value_degrees": 108.2}
{"angle": "C2-C3-C5", "value_degrees": 110.3}
{"angle": "C2-C3-C6", "value_degrees": 109.1}
{"angle": "C4-C3-C5", "value_degrees": 108.7}
{"angle": "C4-C3-C6", "value_degrees": 108.3}
{"angle": "C5-C3-C6", "value_degrees": 112.1}
{"angle": "C3-C6-C7", "value_degrees": 123.8}
{"angle": "C3-C6-N13", "value_degrees": 115.4}
{"angle": "C7-C6-N13", "value_degrees": 120.8}
{"angle": "C6-C7-C8", "value_degrees": 120.2}
{"angle": "C7-C8-C9", "value_degrees": 118.5}
{"angle": "C8-C9-N10", "value_degrees": 123.1}
{"angle": "C8-C9-C12", "value_degrees": 117.8}

### O=C(Cl)CC(=O)[C@H]1CO1

{"bond": "O1=C2", "length_angstrom": 1.184}
{"bond": "C2-Cl3", "length_angstrom": 1.778}
{"bond": "C2-C4", "length_angstrom": 1.506}
{"bond": "C4-C5", "length_angstrom": 1.517}
{"bond": "C5=O6", "length_angstrom": 1.207}
{"bond": "C5-C7", "length_angstrom": 1.494}
{"bond": "C7-C8", "length_angstrom": 1.469}
{"bond": "C8-O9", "length_angstrom": 1.422}
{"bond": "O9-C7", "length_angstrom": 1.425}

{"angle": "O1-C2-Cl3", "value_degrees": 121.3}
{"angle": "O1-C2-C4", "value_degrees": 126.5}
{"angle": "Cl3-C2-C4", "value_degrees": 112.2}
{"angle": "C2-C4-C5", "value_degrees": 109.8}
{"angle": "C4-C5-O6", "value_degrees": 122.4}
{"angle": "C4-C5-C7", "value_degrees": 116.5}
{"angle": "O6-C5-C7", "value_degrees": 121.0}
{"angle": "C5-C7-C8", "value_degrees": 119.0}
{"angle": "C5-C7-O9", "value_degrees": 116.2}
{"angle": "C8-C7-O9", "value_degrees": 58.8}
{"angle": "C7-C8-O9", "value_degrees": 59.0}
{"angle": "C8-O9-C7", "value_degrees": 62.1}

### CC(C)c1c(C(=O)O)cccc1C(F)F

{"bond": "C1-C2", "length_angstrom": 1.531}
{"bond": "C2-C3", "length_angstrom": 1.530}
{"bond": "C2-C4", "length_angstrom": 1.523}
{"bond": "C4:C5", "length_angstrom": 1.406}
{"bond": "C5-C6", "length_angstrom": 1.490}
{"bond": "C6=O7", "length_angstrom": 1.205}
{"bond": "C6-O8", "length_angstrom": 1.349}
{"bond": "C5:C9", "length_angstrom": 1.397}
{"bond": "C9:C10", "length_angstrom": 1.384}
{"bond": "C10:C11", "length_angstrom": 1.386}
{"bond": "C11:C12", "length_angstrom": 1.391}
{"bond": "C12-C13", "length_angstrom": 1.506}
{"bond": "C13-F14", "length_angstrom": 1.357}
{"bond": "C13-F15", "length_angstrom": 1.365}
{"bond": "C12:C4", "length_angstrom": 1.405}

{"angle": "C1-C2-C3", "value_degrees": 111.9}
{"angle": "C1-C2-C4", "value_degrees": 111.9}
{"angle": "C3-C2-C4", "value_degrees": 114.3}
{"angle": "C2-C4-C5", "value_degrees": 124.3}
{"angle": "C2-C4-C12", "value_degrees": 119.0}
{"angle": "C5-C4-C12", "value_degrees": 116.6}
{"angle": "C4-C5-C6", "value_degrees": 123.3}
{"angle": "C4-C5-C9", "value_degrees": 121.2}
{"angle": "C6-C5-C9", "value_degrees": 115.4}
{"angle": "C5-C6-O7", "value_degrees": 126.0}
{"angle": "C5-C6-O8", "value_degrees": 112.0}
{"angle": "O7-C6-O8", "value_degrees": 122.0}
{"angle": "C5-C9-C10", "value_degrees": 120.8}
{"angle": "C9-C10-C11", "value_degrees": 119.1}

### O/C=C/[C@H]1C[C@H]1c1ccc(C(F)(F)F)cc1

{"bond": "O1-C2", "length_angstrom": 1.362}
{"bond": "C2=C3", "length_angstrom": 1.333}
{"bond": "C3-C4", "length_angstrom": 1.474}
{"bond": "C4-C5", "length_angstrom": 1.508}
{"bond": "C5-C6", "length_angstrom": 1.500}
{"bond": "C6-C7", "length_angstrom": 1.489}
{"bond": "C7:C8", "length_angstrom": 1.397}
{"bond": "C8:C9", "length_angstrom": 1.387}
{"bond": "C9:C10", "length_angstrom": 1.391}
{"bond": "C10-C11", "length_angstrom": 1.498}
{"bond": "C11-F12", "length_angstrom": 1.337}
{"bond": "C11-F13", "length_angstrom": 1.338}
{"bond": "C11-F14", "length_angstrom": 1.343}
{"bond": "C10:C15", "length_angstrom": 1.389}
{"bond": "C15:C16", "length_angstrom": 1.390}
{"bond": "C6-C4", "length_angstrom": 1.518}
{"bond": "C16:C7", "length_angstrom": 1.394}

{"angle": "O1-C2-C3", "value_degrees": 126.3}
{"angle": "C2-C3-C4", "value_degrees": 122.5}
{"angle": "C3-C4-C5", "value_degrees": 120.0}
{"angle": "C3-C4-C6", "value_degrees": 120.2}
{"angle": "C5-C4-C6", "value_degrees": 59.4}
{"angle": "C4-C5-C6", "value_degrees": 60.6}
{"angle": "C5-C6-C7", "value_degrees": 121.3}
{"angle": "C5-C6-C4", "value_degrees": 59.9}
{"angle": "C7-C6-C4", "value_degrees": 120.0}
{"angle": "C6-C7-C8", "value_degrees": 119.5}
{"angle": "C6-C7-C16", "value_degrees": 121.8}
{"angle": "C8-C7-C16", "value_degrees": 118.7}
{"angle": "C7-C8-C9", "value_degrees": 120.9}
{"angle": "C8-C9-C10", "value_degrees": 119.6}